Calculated bond strengths (gas phase, 298.15 K, ±2 kJ/mol):

**CSCN(C)C**

bond: radicals formed, bond dissociation enthalpy (kJ/mol)
C-H: [CH2]SCN(C)C + [H], 390
C-H: [CH2]N(C)CSC + [H], 387
C-H: CS[CH]N(C)C + [H], 374
C-N: C[N]CSC + [CH3], 330
C-N: [CH2]SC + C[N]C, 304
C-S: [CH3] + CN(C)C[S], 303
C-S: C[S] + [CH2]N(C)C, 275

**C#CC(C)(C)CC(F)(F)F**

C-H: [C]#CC(C)(C)CC(F)(F)F + [H], 558
C-F: C#CC(C)(C)C[C](F)F + [F], 527
C-C: [C]#C + C[C](C)CC(F)(F)F, 497
C-H: C#CC([CH2])(C)CC(F)(F)F + [H], 432
C-H: C#CC(C)(C)[CH]C(F)(F)F + [H], 427
C-C: C#CC([CH2])(C)C + F[C](F)F, 417
C-C: C#C[C](C)C + [CH2]C(F)(F)F, 320
C-C: C#C[C](C)CC(F)(F)F + [CH3], 315

**CC(=O)Nc1ccccc1S(N)(=O)=O**

C-H: CC(=O)Nc1ccc[c]c1S(N)(=O)=O + [H], 479
C-H: CC(=O)Nc1cc[c]cc1S(N)(=O)=O + [H], 477
C-N: CC([NH])=O + NS(=O)(=O)c1[c]cccc1, 475
C-H: CC(=O)Nc1[c]cccc1S(N)(=O)=O + [H], 473
C-H: CC(=O)Nc1c[c]ccc1S(N)(=O)=O + [H], 472
N-H: CC(=O)Nc1ccccc1S([NH])(=O)=O + [H], 446
N-H: CC(=O)[N]c1ccccc1S(N)(=O)=O + [H], 414
C-H: [CH2]C(=O)Nc1ccccc1S(N)(=O)=O + [H], 411
C-C: [CH3] + NS(=O)(=O)c1ccccc1N[C]=O, 373
C-S: CC(=O)Nc1[c]cccc1 + N[S](=O)=O, 365
C-N: C[C]=O + [NH]c1ccccc1S(N)(=O)=O, 363
N-S: CC(=O)Nc1ccccc1[S](=O)=O + [NH2], 324

**CSc1cccc(C(=O)CN(C)C)c1**

C-H: CSc1[c]ccc(C(=O)CN(C)C)c1 + [H], 474
C-H: CSc1c[c]cc(C(=O)CN(C)C)c1 + [H], 471
C-H: CSc1cc[c]c(C(=O)CN(C)C)c1 + [H], 470
C-H: CSc1[c]c(C(=O)CN(C)C)ccc1 + [H], 462
C-C: CSc1c[c]ccc1 + CN(C)C[C]=O, 403
C-H: [CH2]Sc1cccc(C(=O)CN(C)C)c1 + [H], 393
C-H: [CH2]N(C)CC(=O)c1cccc(SC)c1 + [H], 387
C-S: C[S] + CN(C)CC(=O)c1c[c]ccc1, 363
C-N: C[N]CC(=O)c1cccc(SC)c1 + [CH3], 330
C-H: CSc1cccc(C(=O)[CH]N(C)C)c1 + [H], 324
C-C: CSc1cccc([C]=O)c1 + [CH2]N(C)C, 313
C-N: [CH2]C(=O)c1cccc(SC)c1 + C[N]C, 304
C-S: [CH3] + CN(C)CC(=O)c1cccc([S])c1, 284

**Cc1ccnc(O)c1**

C-O: Cc1c[c]ncc1 + [OH], 482
C-H: Cc1[c]c(O)ncc1 + [H], 480
C-H: Cc1[c]cnc(O)c1 + [H], 480
C-H: Cc1c[c]nc(O)c1 + [H], 454
C-C: [CH3] + Oc1c[c]ccn1, 435
O-H: Cc1ccnc([O])c1 + [H], 406
C-H: [CH2]c1ccnc(O)c1 + [H], 382

**Oc1ccc(C(F)(F)F)s1**

C-F: Oc1ccc([C](F)F)s1 + [F], 493
C-H: Oc1[c]cc(C(F)(F)F)s1 + [H], 490
C-H: Oc1c[c]c(C(F)(F)F)s1 + [H], 488
C-C: Oc1cc[c]s1 + F[C](F)F, 478
C-O: [OH] + FC(F)(F)c1cc[c]s1, 467
O-H: [O]c1ccc(C(F)(F)F)s1 + [H], 306

**CC(C)C1CC(=O)N(C)C1**

C-H: [CH2]C(C)C1CC(=O)N(C)C1 + [H], 427
C-H: C[C](C)C1CC(=O)N(C)C1 + [H], 409
C-H: CC(C)[C]1CC(=O)N(C)C1 + [H], 406
C-H: CC(C)C1[CH]C(=O)N(C)C1 + [H], 400
C-N: CC(C)C1C[N]C(=O)C1 + [CH3], 393
C-H: [CH2]N1CC(C(C)C)CC1=O + [H], 389
C-H: CC(C)C1[CH]N(C)C(=O)C1 + [H], 389
C-C: [CH3] + C[CH]C1CC(=O)N(C)C1, 372
C-C: C[CH]C + CN1C[CH]CC1=O, 361

**CC#CCC(C)=O**

C-C: [CH3] + [C]#CCC(C)=O, 527
C-C: [C]#CC + [CH2]C(C)=O, 493
C-H: [CH2]C(=O)CC#CC + [H], 402
C-H: [CH2]C#CCC(C)=O + [H], 381
C-C: CC#CC[C]=O + [CH3], 358
C-H: CC#C[CH]C(C)=O + [H], 346
C-C: [CH2]C#CC + C[C]=O, 298